## Conformers, computed (gas phase, atoms numbered as in the SMILES, hydrogens last, ±0.1 kcal/mol)

### c1ccc(CO[C@H]2CC[C@@H]3CCCCC[C@H]32)cc1

conformer	shape	energy above the lowest (kcal/mol)
1	C3-C4-C5-O6 -133°; C4-C5-O6-C7 71°; C5-O6-C7-C8 84°	0.00
2	C3-C4-C5-O6 -132°; C4-C5-O6-C7 74°; C5-O6-C7-C8 85°	0.40
3	C3-C4-C5-O6 162°; C4-C5-O6-C7 180°; C5-O6-C7-C8 79°	0.74
4	C3-C4-C5-O6 142°; C4-C5-O6-C7 -72°; C5-O6-C7-C8 154°	1.45
5	C3-C4-C5-O6 -47°; C4-C5-O6-C7 -71°; C5-O6-C7-C8 153°	1.50

### c1ccc(CO[C@H]2CC[C@@H]3CCCCC[C@@H]32)cc1

conformer	shape	energy above the lowest (kcal/mol)
1	C3-C4-C5-O6 -130°; C4-C5-O6-C7 66°; C5-O6-C7-C8 72°	0.00
2	C3-C4-C5-O6 -50°; C4-C5-O6-C7 -75°; C5-O6-C7-C8 83°	0.65
3	C3-C4-C5-O6 -41°; C4-C5-O6-C7 -67°; C5-O6-C7-C8 172°	0.76
4	C3-C4-C5-O6 170°; C4-C5-O6-C7 174°; C5-O6-C7-C8 70°	0.81

### c1ccc(CO[C@H]2CC[C@H]3CSCC[C@H]3C2)nc1

conformer	shape	energy above the lowest (kcal/mol)
1	C3-C4-C5-O6 24°; C4-C5-O6-C7 74°; C5-O6-C7-C8 82°	0.00
2	C3-C4-C5-O6 -1°; C4-C5-O6-C7 -176°; C5-O6-C7-C8 172°	0.05
3	C3-C4-C5-O6 -3°; C4-C5-O6-C7 176°; C5-O6-C7-C8 79°	0.14
4	C3-C4-C5-O6 -5°; C4-C5-O6-C7 176°; C5-O6-C7-C8 78°	1.04
5	C3-C4-C5-O6 66°; C4-C5-O6-C7 68°; C5-O6-C7-C8 -85°	1.17

### c1ccc(CO[C@H]2CC[C@H]3CSCC[C@@H]3C2)nc1

conformer	shape	energy above the lowest (kcal/mol)
1	C3-C4-C5-O6 0°; C4-C5-O6-C7 -174°; C5-O6-C7-C8 167°	0.00
2	C3-C4-C5-O6 23°; C4-C5-O6-C7 76°; C5-O6-C7-C8 81°	0.20
3	C3-C4-C5-O6 -6°; C4-C5-O6-C7 173°; C5-O6-C7-C8 74°	0.48
4	C3-C4-C5-O6 -26°; C4-C5-O6-C7 -74°; C5-O6-C7-C8 163°	0.87
5	C3-C4-C5-O6 51°; C4-C5-O6-C7 86°; C5-O6-C7-C8 166°	1.42

### c1ccc(CO[C@H]2CC[C@@H]3CSCC[C@H]3C2)nc1

conformer	shape	energy above the lowest (kcal/mol)
1	C3-C4-C5-O6 -3°; C4-C5-O6-C7 172°; C5-O6-C7-C8 72°; O6 on C7 equatorial; C11 on C10 equatorial; C14 on C15 equatorial; C9 on C10 equatorial; C16 on C15 equatorial	0.00
2	C3-C4-C5-O6 1°; C4-C5-O6-C7 -171°; C5-O6-C7-C8 168°; O6 on C7 equatorial; C11 on C10 equatorial; C14 on C15 equatorial; C9 on C10 equatorial; C16 on C15 equatorial	0.00
3	C3-C4-C5-O6 31°; C4-C5-O6-C7 93°; C5-O6-C7-C8 -53°; O6 on C7 equatorial; C11 on C10 equatorial; C14 on C15 equatorial; C9 on C10 equatorial; C16 on C15 equatorial	2.28
4	C3-C4-C5-O6 120°; C4-C5-O6-C7 -55°; C5-O6-C7-C8 172°; O6 on C7 equatorial; C11 on C10 equatorial; C14 on C15 equatorial; C9 on C10 equatorial; C16 on C15 equatorial	2.37
5	C3-C4-C5-O6 20°; C4-C5-O6-C7 77°; C5-O6-C7-C8 80°	6.32

### c1ccc(CO[C@H]2CC[C@H]3OCNCC[C@H]3C2)cc1

conformer	shape	energy above the lowest (kcal/mol)
1	C3-C4-C5-O6 -147°; C4-C5-O6-C7 73°; C5-O6-C7-C8 84°; O6 on C7 equatorial; O11 on C10 axial; C15 on C16 equatorial	0.00
2	C3-C4-C5-O6 39°; C4-C5-O6-C7 -178°; C5-O6-C7-C8 79°; O6 on C7 equatorial; O11 on C10 axial; C15 on C16 equatorial	0.91
3	C3-C4-C5-O6 51°; C4-C5-O6-C7 63°; C5-O6-C7-C8 70°; O6 on C7 equatorial; O11 on C10 axial; C15 on C16 equatorial	1.56
4	C3-C4-C5-O6 -112°; C4-C5-O6-C7 124°; C5-O6-C7-C8 -62°; O6 on C7 equatorial; O11 on C10 axial; C15 on C16 equatorial	1.60
5	C3-C4-C5-O6 -33°; C4-C5-O6-C7 -94°; C5-O6-C7-C8 66°; O6 on C7 equatorial; O11 on C10 axial; C15 on C16 equatorial	2.57